Conformers, computed (isolated molecules, atoms numbered as in the SMILES, hydrogens last, from a machine-learned potential, ±0.4 kJ/mol):

CO[C@@H]1C[C@@H]1/C=C\NC(C)=O

conformer	shape	ΔE (kJ/mol)
1	C1-O2-C3-C4 -80°; C4-C5-C6-C7 -115°; C6-C7-N8-C9 -173°; C7-N8-C9-C10 -176°; hydrogen bond N8-H···O2 1.91 Å	0.0
2	C1-O2-C3-C4 155°; C4-C5-C6-C7 139°; C6-C7-N8-C9 178°; C7-N8-C9-C10 180°	3.8
3	C1-O2-C3-C4 -81°; C4-C5-C6-C7 74°; C6-C7-N8-C9 178°; C7-N8-C9-C10 177°	6.3
4	C1-O2-C3-C4 -81°; C4-C5-C6-C7 75°; C6-C7-N8-C9 178°; C7-N8-C9-C10 -2°	10.6

CO[C@@H]1C[C@H]1/C=C/NC(C)=O

conformer	shape	ΔE (kJ/mol)
1	C1-O2-C3-C4 152°; C4-C5-C6-C7 -17°; C6-C7-N8-C9 -178°; C7-N8-C9-C10 178°	0.0
2	C1-O2-C3-C4 152°; C4-C5-C6-C7 -19°; C6-C7-N8-C9 180°; C7-N8-C9-C10 -178°	0.1
3	C1-O2-C3-C4 -82°; C4-C5-C6-C7 -22°; C6-C7-N8-C9 -178°; C7-N8-C9-C10 -178°	0.1
4	C1-O2-C3-C4 152°; C4-C5-C6-C7 103°; C6-C7-N8-C9 179°; C7-N8-C9-C10 180°	1.7
5	C1-O2-C3-C4 -82°; C4-C5-C6-C7 -24°; C6-C7-N8-C9 -180°; C7-N8-C9-C10 -1°	6.3